## Computed enthalpies of homolysis of O=C(O)C1CC(C(F)(F)F)CO1 (gas phase, 298.15 K, some bonds left out, ±0.5 kcal/mol)

bond,radicals formed,enthalpy of homolysis (kcal/mol)
C-O,O=[C]C1CC(C(F)(F)F)CO1 + [OH],108.7
C-C,O=[C]O + FC(F)(F)C1C[CH]OC1,86.0
C-C,O=C(O)C1C[CH]CO1 + F[C](F)F,97.9
C-F,O=C(O)C1CC([C](F)F)CO1 + [F],127.7
C-H,O=C(O)[C]1CC(C(F)(F)F)CO1 + [H],84.9
C-H,O=C(O)C1[CH]C(C(F)(F)F)CO1 + [H],99.5
C-H,O=C(O)C1C[C](C(F)(F)F)CO1 + [H],99.8
C-H,O=C(O)C1CC(C(F)(F)F)[CH]O1 + [H],95.5